# Computed conformers (isolated molecules, atoms numbered as in the SMILES, hydrogens last, machine-learned potential, ±0.1 kcal/mol)

## NN[C@@H]1C[C@@H](S(=O)(=O)C2CCCCC2)C1

conformer: shape | relative energy (kcal/mol)
- 1: H16-N1-N2-C3 159°; N1-N2-C3-C4 -73°; C4-C5-S6-O7 45°; C5-S6-C9-C10 -61°; S6 on C9 equatorial | 0.00
- 2: H16-N1-N2-C3 -31°; N1-N2-C3-C4 -77°; C4-C5-S6-O7 -58°; C5-S6-C9-C10 -58°; S6 on C9 equatorial | 0.01
- 3: H16-N1-N2-C3 31°; N1-N2-C3-C4 -179°; C4-C5-S6-O7 29°; C5-S6-C9-C10 -69°; S6 on C9 equatorial | 0.29
- 4: H16-N1-N2-C3 -31°; N1-N2-C3-C4 170°; C4-C5-S6-O7 -58°; C5-S6-C9-C10 -57°; S6 on C9 equatorial | 0.37
- 5: H16-N1-N2-C3 90°; N1-N2-C3-C4 58°; C4-C5-S6-O7 176°; C5-S6-C9-C10 169°; S6 on C9 axial | 1.65

## CS[C@H]1O[C@]1(/N=C(/[C@@H]1C[C@@H](C)C[C@H](S)C1)[N+](=O)[O-])NC(C)=O

- 1: C1-S2-C3-O4 -148°; O4-C5-N6-C7 -45°; N6-C7-C8-C9 117°; C12-C13-S14-H37 179°; N6-C7-N16-O17 -52°; C7 on C8 equatorial; C11 on C10 axial; S14 on C13 equatorial | 0.00
- 2: C1-S2-C3-O4 -148°; O4-C5-N6-C7 -45°; N6-C7-C8-C9 116°; C12-C13-S14-H37 57°; N6-C7-N16-O17 132°; C7 on C8 equatorial; C11 on C10 axial; S14 on C13 equatorial | 0.23
- 3: C1-S2-C3-O4 -153°; O4-C5-N6-C7 -43°; N6-C7-C8-C9 -94°; C12-C13-S14-H37 -60°; N6-C7-N16-O17 -58°; C7 on C8 equatorial; C11 on C10 axial; S14 on C13 equatorial | 1.19
- 4: C1-S2-C3-O4 87°; O4-C5-N6-C7 -44°; N6-C7-C8-C9 -98°; C12-C13-S14-H37 178°; N6-C7-N16-O17 124°; C7 on C8 equatorial; C11 on C10 axial; S14 on C13 equatorial | 1.60
- 5: C1-S2-C3-O4 88°; O4-C5-N6-C7 -45°; N6-C7-C8-C9 67°; C12-C13-S14-H37 61°; N6-C7-N16-O17 -54°; C7 on C8 equatorial; C11 on C10 axial; S14 on C13 equatorial | 1.75

## CS[C@H]1O[C@@]1(/N=C(/[C@H]1C[C@@H](C)C[C@H](S)C1)[N+](=O)[O-])NC(C)=O

- 1: C1-S2-C3-O4 -179°; O4-C5-N6-C7 -171°; N6-C7-C8-C9 -117°; C12-C13-S14-H37 177°; N6-C7-N16-O17 61°; C7 on C8 equatorial; C11 on C10 equatorial; S14 on C13 axial | 0.00
- 2: C1-S2-C3-O4 56°; O4-C5-N6-C7 -172°; N6-C7-C8-C9 -117°; C12-C13-S14-H37 56°; N6-C7-N16-O17 -121°; C7 on C8 equatorial; C11 on C10 equatorial; S14 on C13 axial | 1.70
- 3: C1-S2-C3-O4 61°; O4-C5-N6-C7 -166°; N6-C7-C8-C9 -118°; C12-C13-S14-H37 58°; N6-C7-N16-O17 56°; C7 on C8 equatorial; C11 on C10 equatorial; S14 on C13 axial | 2.99
- 4: C1-S2-C3-O4 65°; O4-C5-N6-C7 -167°; N6-C7-C8-C9 -38°; C12-C13-S14-H37 177°; N6-C7-N16-O17 -127°; C7 on C8 equatorial; C11 on C10 equatorial; S14 on C13 axial | 3.42

## C[Si](C)(C)[C@H]1CCCS[C@H](/C=N/[C@H]2CCCCO2)SC1

- 1: C1-Si2-C5-C6 -46°; S9-C10-C11-N12 -112°; C11-N12-C13-C14 -120°; N12 on C13 equatorial | 0.00
- 2: C1-Si2-C5-C6 -172°; S9-C10-C11-N12 -27°; C11-N12-C13-C14 -121°; N12 on C13 equatorial | 0.12
- 3: C1-Si2-C5-C6 -45°; S9-C10-C11-N12 113°; C11-N12-C13-C14 -120°; N12 on C13 equatorial | 1.22
- 4: C1-Si2-C5-C6 -49°; S9-C10-C11-N12 -35°; C11-N12-C13-C14 108°; N12 on C13 equatorial | 2.13

## C[Si](C)(C)[C@H]1CCCS[C@H](/C=N\[C@H]2CCCCO2)SC1

- 1: C1-Si2-C5-C6 -38°; S9-C10-C11-N12 82°; C11-N12-C13-C14 -104°; N12 on C13 equatorial | 0.00
- 2: C1-Si2-C5-C6 -42°; S9-C10-C11-N12 83°; C11-N12-C13-C14 88°; N12 on C13 axial | 0.34
- 3: C1-Si2-C5-C6 169°; S9-C10-C11-N12 145°; C11-N12-C13-C14 173°; N12 on C13 axial | 0.66
- 4: C1-Si2-C5-C6 -65°; S9-C10-C11-N12 121°; C11-N12-C13-C14 81°; N12 on C13 axial | 1.08
- 5: C1-Si2-C5-C6 -69°; S9-C10-C11-N12 55°; C11-N12-C13-C14 138°; N12 on C13 equatorial | 1.13

## C[Si](C)(C)[C@H]1CCCS[C@@H](/C=N/[C@@H]2CCCCO2)SC1

- 1: C1-Si2-C5-C6 166°; S9-C10-C11-N12 -111°; C11-N12-C13-C14 123°; N12 on C13 equatorial | 0.00
- 2: C1-Si2-C5-C6 -72°; S9-C10-C11-N12 -111°; C11-N12-C13-C14 122°; N12 on C13 equatorial | 0.01
- 3: C1-Si2-C5-C6 55°; S9-C10-C11-N12 -117°; C11-N12-C13-C14 122° | 2.60